## Calculated reaction energies (gas phase, 298.15 K, ±0.6 kcal/mol)

reaction: type, heat of reaction (kcal/mol), Gibbs energy of reaction (kcal/mol), log10 K
COCCCCCBr → C=CCCCOC + Br (hydrogen bromide): loss of hydrogen bromide, 16.7, 5.4, -4.0
COCCCCCBr + ClCl (chlorine) → COC(Cl)CCCCBr + Cl (hydrogen chloride): chlorination of a saturated carbon, -35.2, -34.8, 25.5
COCCCCCBr + ClCl (chlorine) → COCCCCC(Cl)Br + Cl (hydrogen chloride): chlorination of a saturated carbon, -27.2, -27.1, 19.8
COCCCCCBr + C (methane) → CCCCCBr + COC (dimethyl ether): exchange of groups with methane, 5.6, 3.3, -2.4
COCCCCCBr + C (methane) → CBr (bromomethane) + CCCCCOC: exchange of groups with methane, 4.5, 2.3, -1.7
COCCCCCBr + Cl (hydrogen chloride) → COCCCCCCl + Br (hydrogen bromide): exchange of bromine for chlorine, 2.0, 1.3, -0.9
COCCCCCBr + N (ammonia) → COCCCCCN + Br (hydrogen bromide): exchange of bromine for amino, 6.3, 6.1, -4.4
COCCCCCC#N + C (methane) → CCC#N + CCCCOC: exchange of groups with methane, 3.4, 0.6, -0.5
COCCCCCC#N + ClCl (chlorine) → COC(Cl)CCCCC#N + Cl (hydrogen chloride): chlorination of a saturated carbon, -34.5, -33.5, 24.5
COCCCCCC#N + ClCl (chlorine) → COCCCCC(Cl)C#N + Cl (hydrogen chloride): chlorination of a saturated carbon, -25.0, -24.3, 17.8
COCCCCCC#N + O (water) → COCCCCCC(N)=O: addition of water to the C≡N bond, -16.6, -6.2, 4.6
COCCCCCC#N + C (methane) → CC#N (acetonitrile) + CCCCCOC: exchange of groups with methane, 2.7, 0.7, -0.5
COCCCCCC=O + CN (methylamine) → CN=CCCCCCOC + O (water): imine formation with methylamine, -4.7, -3.3, 2.4
COCCCCCC=O + CO (methanol) → COCCCCCC(O)OC: addition of methanol to the carbonyl group, -11.7, 3.1, -2.2
COCCCCCC=O + NO (hydroxylamine) → COCCCCCC=NO + O (water): oxime formation, -12.2, -10.4, 7.6
COCCCCCC=O + ClCl (chlorine) → COCC(Cl)CCCC=O + Cl (hydrogen chloride): chlorination of a saturated carbon, -31.4, -30.7, 22.5
COCCCCCC=O + O (water) → COCCCCCC(O)O: hydration of the carbonyl group, -6.5, 5.6, -4.1
COCCCCCC=O + ClCl (chlorine) → COCCC(Cl)CCC=O + Cl (hydrogen chloride): chlorination of a saturated carbon, -33.3, -32.3, 23.7
COCCCCCC=O + OO (hydrogen peroxide) → COCCCCCC(=O)O + O (water): oxidation of the C(=O)-H group with hydrogen peroxide, -88.9, -86.9, 63.7
COCCCCCC=O + C (methane) → CCC=O (propanal) + CCCCOC: exchange of groups with methane, 2.2, 0.1, -0.1
COCCCCCOC + ClCl (chlorine) → COCCCCCOCCl + Cl (hydrogen chloride): chlorination of a saturated carbon, -31.9, -31.1, 22.8
COCCCCCOC + ClCl (chlorine) → COCCC(Cl)CCOC + Cl (hydrogen chloride): chlorination of a saturated carbon, -32.2, -31.8, 23.3
COCCCCCOC + C (methane) → 2 CCCOC: exchange of groups with methane, 2.8, 0.3, -0.2
COCCCCCOC + C (methane) → CCCCCOC + COC (dimethyl ether): exchange of groups with methane, 5.8, 3.7, -2.7
CSCCCCCBr + ClCl (chlorine) → CSCCC(Cl)CCBr + Cl (hydrogen chloride): chlorination of a saturated carbon, -32.4, -30.9, 22.7
CSCCCCCBr + N (ammonia) → CSCCCCCN + Br (hydrogen bromide): exchange of bromine for amino, 6.2, 6.4, -4.7
CSCCCCCBr + C (methane) → CCBr (bromoethane) + CCCCSC: exchange of groups with methane, 2.9, 0.4, -0.3
CSCCCCCBr + ClCl (chlorine) → CSCC(Cl)CCCBr + Cl (hydrogen chloride): chlorination of a saturated carbon, -31.7, -30.7, 22.5
CSCCCCCBr + C (methane) → CCCBr + CCCSC: exchange of groups with methane, 2.7, 0.3, -0.2
CSCCCCCBr + Cl (hydrogen chloride) → CSCCCCCCl + Br (hydrogen bromide): exchange of bromine for chlorine, 2.5, 2.7, -2.0
CSCCCCCBr + OO (hydrogen peroxide) → CS(=O)CCCCCBr + O (water): oxidation of the sulfur atom with hydrogen peroxide, -52.8, -50.4, 37.0
CSCCCCCBr → C=CCCCSC + Br (hydrogen bromide): loss of hydrogen bromide, 16.9, 6.3, -4.6
CSCCCCCC#N + C (methane) → C#N (hydrogen cyanide) + CCCCCCSC: exchange of groups with methane, 10.5, 9.8, -7.2
CSCCCCCC#N + O (water) → CSCCCCCC(N)=O: addition of water to the C≡N bond, -17.1, -5.1, 3.8
CSCCCCCC#N + ClCl (chlorine) → CSCCCCC(Cl)C#N + Cl (hydrogen chloride): chlorination of a saturated carbon, -23.8, -22.6, 16.6
CSCCCCCC#N + C (methane) → CCCCC#N + CCSC: exchange of groups with methane, 2.7, 0.3, -0.2
CSCCCCCC#N + OO (hydrogen peroxide) → CS(=O)CCCCCC#N + O (water): oxidation of the sulfur atom with hydrogen peroxide, -52.8, -50.4, 36.9
CSCCCCCC#N + ClCl (chlorine) → CSC(Cl)CCCCC#N + Cl (hydrogen chloride): chlorination of a saturated carbon, -30.0, -29.2, 21.4
CSCCCCCC=O + ClCl (chlorine) → O=CCCCCCSCCl + Cl (hydrogen chloride): chlorination of a saturated carbon, -27.7, -26.7, 19.6
CSCCCCCC=O + OO (hydrogen peroxide) → CSCCCCCC(=O)O + O (water): oxidation of the C(=O)-H group with hydrogen peroxide, -88.9, -87.8, 64.4
CSCCCCCC=O + [H][H] (hydrogen) → CSCCCCCCO: hydrogenation of the C=O bond, -17.5, -7.6, 5.6
CSCCCCCC=O + OO (hydrogen peroxide) → CS(=O)CCCCCC=O + O (water): oxidation of the sulfur atom with hydrogen peroxide, -52.3, -51.1, 37.5
CSCCCCCC=O + C (methane) → CCCCC=O + CCSC: exchange of groups with methane, 2.9, 0.2, -0.2
CSCCCCCC=O + C#N (hydrogen cyanide) → CSCCCCCC(O)C#N: addition of hydrogen cyanide to the carbonyl group, -13.0, -2.2, 1.6
CSCCCCCC=O + CN (methylamine) → CN=CCCCCCSC + O (water): imine formation with methylamine, -4.4, -2.9, 2.1
CSCCCCCC=O + CO (methanol) → COC(O)CCCCCSC: addition of methanol to the carbonyl group, -11.5, 1.3, -1.0
CSCCCCCCO → C=CCCCCSC + O (water): loss of water, 9.3, -2.8, 2.0
CSCCCCCCO + C (methane) → CCCCSC + CCCO (1-propanol): exchange of groups with methane, 4.0, -0.1, 0.1
CSCCCCCCO + OO (hydrogen peroxide) → CS(=O)CCCCCCO + O (water): oxidation of the sulfur atom with hydrogen peroxide, -54.8, -52.6, 38.6
CSCCCCCCO + ClCl (chlorine) → CSCCC(Cl)CCCO + Cl (hydrogen chloride): chlorination of a saturated carbon, -30.4, -30.9, 22.7
CSCCCCCCO + C (methane) → CCCCCCO + CSC (dimethyl sulfide): exchange of groups with methane, 4.6, 0.9, -0.6
CSCCCCCCO + ClCl (chlorine) → CSCCCCCC(O)Cl + Cl (hydrogen chloride): chlorination of a saturated carbon, -33.7, -34.6, 25.4
CSCCCCCCO → CSCCCCCC=O + [H][H] (hydrogen): loss of hydrogen from the alcohol, 17.5, 7.6, -5.6
CSCCCCCF + ClCl (chlorine) → CSCCC(Cl)CCF + Cl (hydrogen chloride): chlorination of a saturated carbon, -31.6, -31.3, 22.9
CSCCCCCF + OO (hydrogen peroxide) → CS(=O)CCCCCF + O (water): oxidation of the sulfur atom with hydrogen peroxide, -52.5, -51.2, 37.5
CSCCCCCF + C (methane) → CCCCCSC + CF (fluoromethane): exchange of groups with methane, 6.2, 4.3, -3.1
CSCCCCCF + ClCl (chlorine) → CSCC(Cl)CCCF + Cl (hydrogen chloride): chlorination of a saturated carbon, -31.1, -30.5, 22.4
CSCCCCCF + C (methane) → CCCCCF + CSC (dimethyl sulfide): exchange of groups with methane, 3.2, 1.0, -0.7
CSCCCCCSC + C (methane) → CCCCSC + CCSC: exchange of groups with methane, 2.9, -0.5, 0.4
CSCCCCCSC + ClCl (chlorine) → CSCCC(Cl)CCSC + Cl (hydrogen chloride): chlorination of a saturated carbon, -31.9, -31.8, 23.3
CSCCCCCSC + C (methane) → CCCCCSC + CSC (dimethyl sulfide): exchange of groups with methane, 3.3, 0.4, -0.3
CSCCCCCSC + OO (hydrogen peroxide) → CSCCCCCS(C)=O + O (water): oxidation of the sulfur atom with hydrogen peroxide, -52.9, -51.5, 37.7
CSCCCCCSC + ClCl (chlorine) → CSCCCCCSCCl + Cl (hydrogen chloride): chlorination of a saturated carbon, -27.5, -26.7, 19.6
FCCCCCBr + Cl (hydrogen chloride) → FCCCCCCl + Br (hydrogen bromide): exchange of bromine for chlorine, 2.2, 2.1, -1.5
FCCCCCBr → C=CCCCF + Br (hydrogen bromide): loss of hydrogen bromide, 16.8, 6.2, -4.5
FCCCCCBr + C (methane) → CCCBr + CCCF: exchange of groups with methane, 2.5, 0.5, -0.4
FCCCCCBr + ClCl (chlorine) → FC(Cl)CCCCBr + Cl (hydrogen chloride): chlorination of a saturated carbon, -31.2, -30.2, 22.2
FCCCCCBr + C (methane) → CCBr (bromoethane) + CCCCF: exchange of groups with methane, 2.8, 0.7, -0.5
FCCCCCBr + N (ammonia) → NCCCCCF + Br (hydrogen bromide): exchange of bromine for amino, 6.2, 6.7, -4.9
FCCCCCBr + ClCl (chlorine) → FCCCCC(Cl)Br + Cl (hydrogen chloride): chlorination of a saturated carbon, -26.7, -26.1, 19.1
FCCCCCF + C (methane) → 2 CCCF: exchange of groups with methane, 2.1, 0.4, -0.3
FCCCCCF + ClCl (chlorine) → FCCCC(Cl)CF + Cl (hydrogen chloride): chlorination of a saturated carbon, -30.5, -29.6, 21.7
FCCCCCF + C (methane) → CCCCCF + CF (fluoromethane): exchange of groups with methane, 5.8, 4.7, -3.4
FCCCCCF + ClCl (chlorine) → FCCCCC(F)Cl + Cl (hydrogen chloride): chlorination of a saturated carbon, -31.9, -31.1, 22.8